Enthalpies of homolysis of OC(CS)CC1CC1, calculated (isolated molecules, 298.15 K, ±1.9 kJ/mol)

bond	radicals formed	enthalpy of homolysis (kJ/mol)
C-O	hydroxyl radical, [OH] + SC[CH]CC1CC1	399
C-C	O[CH]CC1CC1 + [CH2]S	339
C-S	[CH2]C(O)CC1CC1 + sulfanyl radical, [SH]	319
C-C	O[CH]CS + [CH2]C1CC1	346
C-C	[CH2]C(O)CS + [CH]1CC1	413
O-H	[O]C(CS)CC1CC1 + hydrogen atom, [H]	445
C-H	O[C](CS)CC1CC1 + hydrogen atom, [H]	391
C-H	OC([CH]S)CC1CC1 + hydrogen atom, [H]	394
S-H	OC(C[S])CC1CC1 + hydrogen atom, [H]	362
C-H	OC([CH]C1CC1)CS + hydrogen atom, [H]	406
C-H	OC(CS)C[C]1CC1 + hydrogen atom, [H]	443
C-H	OC(CS)CC1[CH]C1 + hydrogen atom, [H]	452